Distorted molecules: calculated positions (Å) and forces (eV/Å, ±0.009); atoms in the order of the SMILES, hydrogens last

C=C(CO/C=C\c1cccs1)OC(F)(F)F

Energy above the relaxed shape: 0.357 eV

atom  x (Å)   y (Å)   z (Å)   Fx (eV/Å)  Fy (eV/Å)  Fz (eV/Å)
C1    0.134   0.947   1.571   -0.100     -0.059     -0.023
C2    -1.031  0.355   1.794   0.024      0.550      1.142
C3    -1.766  -0.530  0.829   -0.317     -0.001     0.328
O4    -1.024  -0.760  -0.347  -0.027     0.109      0.140
C5    -0.066  -1.722  -0.227  0.067      -0.056     0.004
C6    0.968   -1.813  -1.071  -0.015     0.025      0.009
C7    1.274   -0.907  -2.162  0.000      0.002      -0.003
C8    0.574   0.168   -2.664  0.020      -0.016     0.008
C9    1.243   0.804   -3.741  -0.018     0.023      -0.005
C10   2.436   0.213   -4.048  0.019      -0.011     0.013
S11   2.751   -1.121  -3.028  0.002      0.003      -0.014
O12   -1.774  0.491   3.028   -1.438     -3.828     -6.033
C13   -1.405  1.190   3.986   1.215      2.212      2.949
F14   -0.243  0.786   4.492   0.626      0.103      0.541
F15   -1.278  2.474   3.664   0.209      0.760      0.199
F16   -2.327  1.085   4.924   -0.224     0.229      0.760
H17   0.605   0.786   0.614   0.005      -0.007     -0.002
H18   0.622   1.578   2.294   -0.011     -0.007     0.011
H19   -2.017  -1.473  1.324   -0.009     -0.003     -0.015
H20   -2.696  -0.050  0.530   0.006      -0.022     -0.011
H21   -0.206  -2.428  0.582   -0.005     -0.003     0.002
H22   1.643   -2.641  -0.903  -0.007     0.002      -0.002
H23   -0.382  0.472   -2.274  -0.012     0.008      -0.006
H24   0.856   1.663   -4.267  0.003      -0.008     0.004
H25   3.142   0.490   -4.813  -0.013     -0.006     0.003

CC(=O)OCO/C=C\CCO

Energy above the relaxed shape: 4.743 eV

atom  x (Å)   y (Å)   z (Å)   Fx (eV/Å)  Fy (eV/Å)  Fz (eV/Å)
C1    2.740   -0.400  -1.424  -2.758     7.165      -1.502
C2    2.068   0.319   -0.304  1.075      2.952      1.715
O3    1.856   1.527   -0.167  -0.068     -2.078     -1.148
O4    1.899   -0.494  0.771   0.506      -2.018     -2.164
C5    1.281   0.037   1.829   -1.371     5.936      -2.643
O6    -0.134  0.196   1.602   7.006      9.968      1.041
C7    -0.824  -0.774  1.480   -2.451     -10.041    0.515
C8    -1.944  -0.827  0.799   1.225      1.898      -1.348
C9    -2.262  0.335   -0.050  -6.304     3.432      4.058
C10   -1.925  0.479   -1.453  -4.941     -7.540     2.254
O11   -0.680  0.456   -1.552  10.145     0.387      -1.403
H12   3.208   -1.138  -1.029  3.992      -4.401     1.921
H13   3.147   0.436   -2.082  0.132      -1.777     0.831
H14   1.897   -0.782  -1.863  -2.005     -1.247     -1.939
H15   1.820   1.007   2.079   -1.699     -0.433     -0.607
H16   1.477   -0.480  2.608   0.606      -4.469     5.113
H17   -0.268  -1.647  1.924   -1.563     -0.179     -0.108
H18   -2.555  -1.635  0.681   -1.075     -2.258     0.125
H19   -2.080  1.345   0.455   0.630      -1.286     -0.325
H20   -3.472  0.420   0.126   2.223      -0.192     -1.041
H21   -2.416  -0.457  -1.936  1.051      1.202      0.072
H22   -2.327  1.233   -1.864  -3.494     5.800      -2.866
H23   -0.210  1.177   -1.065  -0.865     -0.820     -0.549